Calculated geometry (isolated molecules, Å, at the energy minimum):

39
C13H18N6O2
O -1.8902 1.3307 -0.3570
C 0.0548 -1.0852 -0.9906
H -0.7672 -3.0710 -1.1610
C -0.5436 -2.5030 0.9353
H -1.1193 3.1573 -1.7544
H 0.1667 -0.7288 -3.6096
H 0.5909 4.3355 -3.2128
N 0.5972 -1.3600 3.9368
H -1.9811 0.7201 -1.0996
C -1.3407 -0.6355 2.5373
H -0.6235 -2.2798 -3.2500
C -0.0790 -0.4152 3.2918
C -0.1375 -0.2589 0.2789
H -0.4919 1.6989 1.0406
C -0.0506 -2.5524 -0.5245
C -0.5474 1.1967 0.0713
H 0.8293 -0.2515 0.7899
C -0.7404 -1.1939 -3.2140
N 1.6254 -0.6661 4.3997
N 2.5914 2.2042 -1.5467
C -1.1225 -1.0980 1.0948
N 1.6192 0.6124 4.0874
H -1.9451 -1.3731 3.0652
H -1.2714 -3.2818 1.1594
C 2.1927 3.1547 -2.3841
H -1.8921 0.3045 2.5333
H 2.9811 3.6057 -2.9703
N 1.6863 1.5904 -0.7817
H -1.5909 -0.9094 -3.8270
H 1.0082 -0.8625 -1.4741
H -2.0950 -1.0583 0.5988
O -0.9979 -0.7456 -1.9009
C 0.8640 3.5556 -2.5167
H 0.2931 -2.6308 1.6244
C 0.4005 1.9287 -0.8617
N 0.5363 0.7926 3.3767
C -0.0668 2.9212 -1.7287
H 0.9017 -3.0723 -0.6135
H 2.3552 -1.0759 4.9570

Structure: CO[C@@H]1CC[C@@H](Cc2nn[nH]n2)[C@@H]1[C@H](O)c1cccnn1